# Electron affinities of radicals, computed (isolated molecules, 298.15 K, machine-learned potential, ±2 kJ/mol)

| radical | anion | electron affinity (kJ/mol) |
| --- | --- | --- |
| C=C[C](N=C=O)C(C)=O | C=C[C-](N=C=O)C(C)=O | 209 |